Computed effects of one substituent (isolated molecules, 298.15 K, machine-learned potential, ±0.5 kcal/mol)

Bond dissociation enthalpy:

{"substituent": "propynyl", "molecule": "CC#CCSSC", "product": "[CH2]SSCC#CC + [H]", "bond_dissociation_enthalpy_kcal_per_mol": 95.9}
{"substituent": "tert-butyl", "molecule": "CSSCC(C)(C)C", "product": "[CH2]SSCC(C)(C)C + [H]", "bond_dissociation_enthalpy_kcal_per_mol": 95.2}
{"substituent": "carboxymethyl", "molecule": "CSSCCC(=O)O", "product": "[CH2]SSCCC(=O)O + [H]", "bond_dissociation_enthalpy_kcal_per_mol": 95.5}
{"substituent": "difluoromethyl", "molecule": "CSSCC(F)F", "product": "[CH2]SSCC(F)F + [H]", "bond_dissociation_enthalpy_kcal_per_mol": 95.6}
{"substituent": "2-hydroxyethyl", "molecule": "CSSCCCO", "product": "[CH2]SSCCCO + [H]", "bond_dissociation_enthalpy_kcal_per_mol": 95.2}
{"substituent": "carboxy", "molecule": "CSSCC(=O)O", "product": "[CH2]SSCC(=O)O + [H]", "bond_dissociation_enthalpy_kcal_per_mol": 96.1}
{"substituent": "oxiranyl", "molecule": "CSSCC1CO1", "product": "[CH2]SSCC1CO1 + [H]", "bond_dissociation_enthalpy_kcal_per_mol": 95.4}
{"substituent": "trifluoromethoxy", "molecule": "CSSCOC(F)(F)F", "product": "[CH2]SSCOC(F)(F)F + [H]", "bond_dissociation_enthalpy_kcal_per_mol": 96.4}

{"substituent": "hydroxymethyl", "molecule": "C=Cc1ccc2ccc(CO)cc2n1", "product": "C=Cc1[c]cc2ccc(CO)cc2n1 + [H]", "bond_dissociation_enthalpy_kcal_per_mol": 112.1}
{"substituent": "ethyl", "molecule": "C=Cc1ccc2ccc(CC)cc2n1", "product": "C=Cc1[c]cc2ccc(CC)cc2n1 + [H]", "bond_dissociation_enthalpy_kcal_per_mol": 112.1}
{"substituent": "nitro", "molecule": "C=Cc1ccc2ccc([N+](=O)[O-])cc2n1", "product": "C=Cc1[c]cc2ccc([N+](=O)[O-])cc2n1 + [H]", "bond_dissociation_enthalpy_kcal_per_mol": 112.3}
{"substituent": "acetoxy", "molecule": "C=Cc1ccc2ccc(OC(C)=O)cc2n1", "product": "C=Cc1[c]cc2ccc(OC(C)=O)cc2n1 + [H]", "bond_dissociation_enthalpy_kcal_per_mol": 112.3}
{"substituent": "ethynyl", "molecule": "C#Cc1ccc2ccc(C=C)nc2c1", "product": "C#Cc1ccc2c[c]c(C=C)nc2c1 + [H]", "bond_dissociation_enthalpy_kcal_per_mol": 112.1}
{"substituent": "carboxy", "molecule": "C=Cc1ccc2ccc(C(=O)O)cc2n1", "product": "C=Cc1[c]cc2ccc(C(=O)O)cc2n1 + [H]", "bond_dissociation_enthalpy_kcal_per_mol": 112.1}
{"substituent": "trifluoromethyl", "molecule": "C=Cc1ccc2ccc(C(F)(F)F)cc2n1", "product": "C=Cc1[c]cc2ccc(C(F)(F)F)cc2n1 + [H]", "bond_dissociation_enthalpy_kcal_per_mol": 112.3}
{"substituent": "tert-butyl", "molecule": "C=Cc1ccc2ccc(C(C)(C)C)cc2n1", "product": "C=Cc1[c]cc2ccc(C(C)(C)C)cc2n1 + [H]", "bond_dissociation_enthalpy_kcal_per_mol": 112.1}

Deprotonation enthalpy:

{"substituent": "trifluoromethyl", "molecule": "N#CCC(=O)NCC(F)(F)F", "product": "N#C[CH-]C(=O)NCC(F)(F)F", "deprotonation_enthalpy_kcal_per_mol": 337.1}
{"substituent": "methyl", "molecule": "CCNC(=O)CC#N", "product": "CCNC(=O)[CH-]C#N", "deprotonation_enthalpy_kcal_per_mol": 345.1}
{"substituent": "carbamoyl", "molecule": "N#CCC(=O)NCC(N)=O", "product": "N#C[CH-]C(=O)NCC(N)=O", "deprotonation_enthalpy_kcal_per_mol": 334.1}
{"substituent": "mercapto", "molecule": "N#CCC(=O)NCS", "product": "N#C[CH-]C(=O)NCS", "deprotonation_enthalpy_kcal_per_mol": 337.8}
{"substituent": "methoxycarbonyl", "molecule": "COC(=O)CNC(=O)CC#N", "product": "COC(=O)CNC(=O)[CH-]C#N", "deprotonation_enthalpy_kcal_per_mol": 341.7}
{"substituent": "methoxy", "molecule": "COCNC(=O)CC#N", "product": "COCNC(=O)[CH-]C#N", "deprotonation_enthalpy_kcal_per_mol": 339.6}
{"substituent": "ethynyl", "molecule": "C#CCNC(=O)CC#N", "product": "C#CCNC(=O)[CH-]C#N", "deprotonation_enthalpy_kcal_per_mol": 341.2}
{"substituent": "carboxy", "molecule": "N#CCC(=O)NCC(=O)O", "product": "N#C[CH-]C(=O)NCC(=O)O", "deprotonation_enthalpy_kcal_per_mol": 326.9}